Conformers, computed (gas phase, atoms numbered as in the SMILES, hydrogens last, ±0.004 eV)

**COc1nc[nH]c1[C@H](C)O[C@H](Sc1nnon1)C(=O)c1nnon1**

conformer	shape	energy above the lowest (eV)
1	C1-O2-C3-N4 -5°; N6-C7-C8-C9 48°; C7-C8-O10-C11 -56°; C8-O10-C11-S12 -159°; O10-C11-S12-C13 75°	0.000
2	C1-O2-C3-N4 -5°; N6-C7-C8-C9 44°; C7-C8-O10-C11 -52°; C8-O10-C11-S12 -156°; O10-C11-S12-C13 -63°	0.027
3	C1-O2-C3-N4 -8°; N6-C7-C8-C9 59°; C7-C8-O10-C11 -59°; C8-O10-C11-S12 -71°; O10-C11-S12-C13 116°	0.058
4	C1-O2-C3-N4 -10°; N6-C7-C8-C9 57°; C7-C8-O10-C11 -59°; C8-O10-C11-S12 -72°; O10-C11-S12-C13 118°	0.071
5	C1-O2-C3-N4 1°; N6-C7-C8-C9 177°; C7-C8-O10-C11 61°; C8-O10-C11-S12 -135°; O10-C11-S12-C13 -53°	0.218

**COc1ncc(C(=O)Nc2nnns2)nn1**

conformer	shape	energy above the lowest (eV)
1	C1-O2-C3-N4 -180°; C5-C6-C7-O8 0°; C6-C7-N9-C10 -180°; C7-N9-C10-N11 180°	0.000
2	C1-O2-C3-N4 -1°; C5-C6-C7-O8 0°; C6-C7-N9-C10 180°; C7-N9-C10-N11 180°	0.028

**COc1ncc(C(=O)O[C@H]2[C@@H](F)C[C@H]2O)nn1**

conformer	shape	energy above the lowest (eV)
1	C1-O2-C3-N4 -1°; C5-C6-C7-O8 -6°; C6-C7-O9-C10 -178°; C7-O9-C10-C11 90°; C13-C14-O15-H27 65°	0.000
2	C1-O2-C3-N4 179°; C5-C6-C7-O8 180°; C6-C7-O9-C10 180°; C7-O9-C10-C11 -174°; C13-C14-O15-H27 168°	0.038
3	C1-O2-C3-N4 -1°; C5-C6-C7-O8 -177°; C6-C7-O9-C10 -180°; C7-O9-C10-C11 -174°; C13-C14-O15-H27 167°; hydrogen bond O15-H···O8 2.29 Å	0.069
4	C1-O2-C3-N4 180°; C5-C6-C7-O8 -3°; C6-C7-O9-C10 -176°; C7-O9-C10-C11 67°; C13-C14-O15-H27 134°	0.070
5	C1-O2-C3-N4 0°; C5-C6-C7-O8 -4°; C6-C7-O9-C10 -176°; C7-O9-C10-C11 67°; C13-C14-O15-H27 136°	0.103